Distorted molecules, computed positions (Å) and forces (meV/Å, ±9). Atoms in the order of the SMILES, hydrogens last

# C=C[C@@H](OC(=O)Cc1ccc(F)cc1)C(F)F

Energy above the relaxed shape: 558 meV

atom  x (Å)   y (Å)   z (Å)   Fx (meV/Å)  Fy (meV/Å)  Fz (meV/Å)
C1    0.275   -1.569  1.475   -1281       -3389       1182
C2    1.501   -1.183  1.818   -39         -228        94
C3    2.120   0.121   1.411   -35         6           -5
O4    1.273   0.859   0.534   -10         10          20
C5    1.455   0.636   -0.787  0           3           -40
O6    2.307   -0.079  -1.237  5           3           5
C7    0.403   1.357   -1.590  -3          0           -14
C8    -0.890  0.579   -1.515  -2          -7          4
C9    -1.947  1.020   -0.724  -5          -21         -14
C10   -3.116  0.273   -0.613  16          15          11
C11   -3.201  -0.921  -1.303  -14         -16         -12
F12   -4.324  -1.650  -1.203  -1          6           7
C13   -2.170  -1.393  -2.096  8           -6          -11
C14   -1.012  -0.632  -2.197  -1          -16         2
C15   2.331   1.033   2.604   -31         0           40
F16   3.002   2.144   2.222   7           4           -9
F17   3.098   0.389   3.518   -1          -5          -7
H18   -0.183  -2.718  1.862   1488        3752        -1267
H19   -0.368  -0.953  0.862   -123        -147        14
H20   2.130   -1.815  2.431   0           15          -6
H21   3.087   -0.045  0.937   7           -10         -12
H22   0.760   1.422   -2.615  0           1           10
H23   0.264   2.359   -1.189  1           -3          3
H24   -1.858  1.952   -0.184  -2          16          10
H25   -3.946  0.604   -0.007  1           -3          -2
H26   -2.280  -2.332  -2.617  3           19          11
H27   -0.189  -0.990  -2.801  -3          7           -1
H28   1.398   1.337   3.078   14          -7          -13

# CS/C=C/C(=O)CCl

Energy above the relaxed shape: 6492 meV

atom  x (Å)   y (Å)   z (Å)   Fx (meV/Å)  Fy (meV/Å)  Fz (meV/Å)
C1    2.877   0.132   -1.507  4522        3502        -5183
S2    2.224   -0.347  -0.017  4006        -1658       1520
C3    0.638   -0.078  -0.151  16938       6628        -25142
C4    -0.103  -0.177  0.617   -25613      -4184       23385
C5    -1.717  0.207   0.382   4685        -737        -1151
O6    -1.968  0.796   -0.620  -957        685         -968
C7    -2.684  -0.086  1.408   99          -3515       621
Cl8   -2.768  -1.886  2.028   727         1497        -495
H9    2.938   1.422   -1.743  -633        -3565       903
H10   2.528   -0.312  -2.542  264         544         2372
H11   4.130   -0.044  -1.545  -3526       84          503
H12   0.318   0.588   -1.260  663         -1999       2979
H13   -0.100  -0.719  1.594   761         577         -692
H14   -2.467  0.509   2.209   385         1306        2409
H15   -3.659  -0.031  1.118   -2321       836         -1061